Reaction energies, computed (isolated molecules, 298.15 K, ±0.6 kcal/mol):

reaction	reaction enthalpy (kcal/mol)	ΔG (kcal/mol)
C=CCC1CC1Cc1ccccc1 + hydrogen bromide (Br) = BrCCCC1CC1Cc1ccccc1	-19.4	-7.5
C=CCC1CC1S + hydrogen chloride (Cl) = CC(Cl)CC1CC1S	-17.9	-7.1
C=CCC1CC1c1ccc(C(F)(F)F)cc1 + water (O) = OCCCC1CC1c1ccc(C(F)(F)F)cc1	-7.7	3.3
CC#CC1CC1N + hydrogen ([H][H]) = CC=CC1CC1N	-38.3	-28.6